Computed geometry (gas phase, Å, at the energy minimum)

**C[C@@H]([C@H]1CC[C@@H](OCCCO)C[C@@H]1[N+](=O)[O-])S(N)(=O)=O, C11H22N2O6S**

Rotational constants (GHz): 0.506, 0.202, 0.168

42
C[C@@H]([C@H]1CC[C@@H](OCCCO)C[C@@H]1[N+](=O)[O-])S(N)(=O)=O
C 0.48 -0.59 -2.39
C 1.11 0.77 -2.11
C 1.05 1.24 -0.65
C -0.32 1.84 -0.35
C -0.54 1.96 1.15
C -0.69 0.59 1.79
O -2.08 0.25 1.68
C -2.49 -0.89 2.44
C -2.56 -2.18 1.63
C -3.40 -2.04 0.37
O -2.81 -1.16 -0.58
C 0.19 -0.45 1.08
C 1.40 0.13 0.37
N 2.42 0.65 1.36
O 3.49 1.03 0.90
O 2.14 0.65 2.55
S 2.76 0.87 -2.78
N 3.62 -0.20 -1.87
O 3.23 2.20 -2.53
O 2.74 0.34 -4.11
H -0.55 -0.62 -2.04
H 1.04 -1.40 -1.91
H 0.49 -0.78 -3.46
H 0.60 1.53 -2.71
H 1.80 2.03 -0.53
H -0.39 2.82 -0.83
H -1.11 1.22 -0.79
H 0.30 2.48 1.61
H -1.44 2.54 1.38
H -0.44 0.64 2.85
H -3.49 -0.65 2.80
H -1.84 -1.00 3.31
H -3.00 -2.94 2.27
H -1.56 -2.53 1.36
H -3.50 -3.00 -0.12
H -4.40 -1.69 0.63
H -2.64 -0.34 -0.10
H 0.50 -1.24 1.76
H -0.40 -0.92 0.29
H 1.96 -0.66 -0.13
H 4.12 0.26 -1.12
H 4.20 -0.77 -2.47

**Fc1cccnn1, C4H3FN2**

Rotational constants (GHz): 6.002, 2.788, 1.904

10
Fc1cccnn1
F -0.15 2.62 -0.29
C -0.17 1.29 -0.31
C 0.44 0.61 0.74
C 0.38 -0.76 0.66
C -0.27 -1.31 -0.45
N -0.83 -0.59 -1.41
N -0.78 0.75 -1.33
H 0.92 1.15 1.55
H 0.82 -1.39 1.41
H -0.36 -2.38 -0.58

**CC(=O)O[C@@H](Br)C[Si](C)(C)C, C7H15BrO2Si**

Rotational constants (GHz): 0.830, 0.441, 0.336

26
CC(=O)O[C@@H](Br)C[Si](C)(C)C
C -0.16 0.14 3.59
C 0.56 -0.67 2.55
O 1.68 -1.07 2.62
O -0.26 -0.89 1.48
C 0.25 -1.72 0.47
Br -0.08 -3.60 0.96
C -0.41 -1.37 -0.83
Si -0.13 0.43 -1.37
C -1.31 1.57 -0.48
C -0.43 0.51 -3.21
C 1.64 0.90 -0.98
H -0.98 -0.45 3.99
H -0.58 1.03 3.13
H 0.53 0.41 4.38
H 1.33 -1.66 0.44
H -0.02 -2.03 -1.61
H -1.48 -1.57 -0.76
H -2.35 1.28 -0.68
H -1.16 1.54 0.59
H -1.18 2.60 -0.82
H 0.26 -0.13 -3.75
H -0.30 1.53 -3.57
H -1.45 0.20 -3.45
H 1.85 0.85 0.09
H 2.35 0.24 -1.48
H 1.84 1.92 -1.30